**Electron affinities of radicals, calculated (gas phase, 298.15 K, ±2 kJ/mol)**

| radical | anion | electron affinity (kJ/mol) |
| --- | --- | --- |
| CCN1CC(C[NH])CC1=O | CCN1CC(C[NH-])CC1=O | 114.0 |
| CCN1CC[CH]C1=O | CCN1CC[CH-]C1=O | 138.4 |
| CCN1CC(C)[CH]C1=O | CCN1CC(C)[CH-]C1=O | 147.4 |
| CCN1CC(CN)[CH]C1=O | CCN1CC(CN)[CH-]C1=O | 154.2 |
| CCN1CC(N(C)C)[CH]C1=O | CCN1CC(N(C)C)[CH-]C1=O | 160.2 |
| CCN1CC(Cc2ccccc2)[CH]C1=O | CCN1CC(Cc2ccccc2)[CH-]C1=O | 160.4 |
| CCN1CC(c2ccccc2)[CH]C1=O | CCN1CC(c2ccccc2)[CH-]C1=O | 166.9 |
| [CH2]C(=O)NC1CC(=O)N(CC)C1 | [CH2-]C(=O)NC1CC(=O)N(CC)C1 | 183.9 |
| CCN1CC(OC)[CH]C1=O | CCN1CC(OC)[CH-]C1=O | 186.8 |
| CCN1CC(O)[CH]C1=O | CCN1CC(O)[CH-]C1=O | 189.0 |
| CCN1CC(NC(C)=O)[CH]C1=O | CCN1CC(NC(C)=O)[CH-]C1=O | 192.1 |
| CCN1C[C](C=O)CC1=O | CCN1C[C-](C=O)CC1=O | 196.6 |
| CCN1CC(C=O)[CH]C1=O | CCN1CC(C=O)[CH-]C1=O | 196.9 |
| CCN1CC([O])CC1=O | CCN1CC([O-])CC1=O | 236.9 |
| CN(C)C1[CH]C(=O)N(C#N)C1 | CN(C)C1[CH-]C(=O)N(C#N)C1 | 250.3 |
| CCN1CC([N]C(C)=O)CC1=O | CCN1CC([N-]C(C)=O)CC1=O | 301.8 |